Effects of one substituent (computed, gas phase, 298.15 K, from a machine-learned potential, ±1.8 kJ/mol)

Bond dissociation enthalpy

substituent: molecule | product | bond dissociation enthalpy (kJ/mol)
- hydroxy: OCC#CCF | OCC#C[CH]F + [H] | 371.5
- mercapto: FCC#CCS | F[CH]C#CCS + [H] | 370.3
- amino: NCC#CCF | NCC#C[CH]F + [H] | 370.0
- chloro: FCC#CCCl | F[CH]C#CCCl + [H] | 369.2
- hydroxymethyl: OCCC#CCF | OCCC#C[CH]F + [H] | 372.7
- bromo: FCC#CCBr | F[CH]C#CCBr + [H] | 368.0
- formyl: O=CCC#CCF | O=CCC#C[CH]F + [H] | 372.6
- methoxycarbonyl: COC(=O)CC#CCF | COC(=O)CC#C[CH]F + [H] | 373.3
- vinyl: C=CCC#CCF | C=CCC#C[CH]F + [H] | 371.4
- acetamido: CC(=O)NCC#CCF | CC(=O)NCC#C[CH]F + [H] | 372.6
- methylthio: CSCC#CCF | CSCC#C[CH]F + [H] | 370.4
- carbamoyl: NC(=O)CC#CCF | NC(=O)CC#C[CH]F + [H] | 373.2
- nitro: O=[N+]([O-])CC#CCF | O=[N+]([O-])CC#C[CH]F + [H] | 371.9
- isopropyl: CC(C)CC#CCF | CC(C)CC#C[CH]F + [H] | 371.3
- tert-butyl: CC(C)(C)CC#CCF | CC(C)(C)CC#C[CH]F + [H] | 370.7
- phenyl: FCC#CCc1ccccc1 | F[CH]C#CCc1ccccc1 + [H] | 369.9
- carboxy: O=C(O)CC#CCF | O=C(O)CC#C[CH]F + [H] | 373.1
- fluoro: FCC#CCF | F[CH]C#CCF + [H] | 368.8
- aminomethyl: NCCC#CCF | NCCC#C[CH]F + [H] | 371.8
- acetoxy: CC(=O)OCC#CCF | CC(=O)OCC#C[CH]F + [H] | 371.6

- H: CC(=O)N(C)CC1CCC1 | [CH3] + CN([C]=O)CC1CCC1 | 358.6
- propynyl: CC#CCC(=O)N(C)CC1CCC1 | [CH2]C#CC + CN([C]=O)CC1CCC1 | 305.7
- chloromethyl: CN(CC1CCC1)C(=O)CCCl | CN([C]=O)CC1CCC1 + [CH2]CCl | 356.6
- nitro: CN(CC1CCC1)C(=O)C[N+](=O)[O-] | CN([C]=O)CC1CCC1 + [CH2][N+](=O)[O-] | 344.7
- methylsulfonyl: CN(CC1CCC1)C(=O)CS(C)(=O)=O | CN([C]=O)CC1CCC1 + [CH2]S(C)(=O)=O | 374.1
- 4-methoxyphenyl: COc1ccc(CC(=O)N(C)CC2CCC2)cc1 | [CH2]c1ccc(OC)cc1 + CN([C]=O)CC1CCC1 | 307.4
- acetamido: CC(=O)NCC(=O)N(C)CC1CCC1 | [CH2]NC(C)=O + CN([C]=O)CC1CCC1 | 340.3
- 2-thienyl: CN(CC1CCC1)C(=O)Cc1cccs1 | CN([C]=O)CC1CCC1 + [CH2]c1cccs1 | 297.2

Proton affinity

substituent: molecule | product | proton affinity (kJ/mol)
- fluoro: CCC(N)CF | CCC([NH3+])CF | 911.5
- methoxy: CCC(N)COC | CCC([NH3+])COC | 947.5
- bromo: CCC(N)CBr | CCC([NH3+])CBr | 915.6
- benzyl: CCC(N)CCc1ccccc1 | CCC([NH3+])CCc1ccccc1 | 965.7
- carbamoyl: CCC(N)CC(N)=O | CCC([NH3+])CC(N)=O | 970.8
- acetyl: CCC(N)CC(C)=O | CCC([NH3+])CC(C)=O | 957.7
- formyl: CCC(N)CC=O | CCC([NH3+])CC=O | 940.5
- phenyl: CCC(N)Cc1ccccc1 | CCC([NH3+])Cc1ccccc1 | 949.2
- ethyl: CCCC(N)CC | CCCC([NH3+])CC | 939.1
- vinyl: C=CCC(N)CC | C=CCC([NH3+])CC | 940.7
- aminomethyl: CCC(N)CCN | CCC([NH3+])CCN | 990.9
- carboxy: CCC(N)CC(=O)O | CCC([NH3+])CC(=O)O | 945.4
- H: CCC(C)N | CCC(C)[NH3+] | 928.5
- nitro: CCC(N)C[N+](=O)[O-] | CCC([NH3+])C[N+](=O)[O-] | 903.2
- methoxycarbonyl: CCC(N)CC(=O)OC | CCC([NH3+])CC(=O)OC | 958.5
- hydroxymethyl: CCC(N)CCO | CCC([NH3+])CCO | 960.5
- isopropyl: CCC(N)CC(C)C | CCC([NH3+])CC(C)C | 940.8
- trifluoromethyl: CCC(N)CC(F)(F)F | CCC([NH3+])CC(F)(F)F | 905.7
- mercapto: CCC(N)CS | CCC([NH3+])CS | 928.7
- amino: CCC(N)CN | CCC([NH3+])CN | 964.5